Hydration of the carbonyl group with O by substituent, calculated (isolated molecules, 298.15 K, from a machine-learned potential, ±0.5 kcal/mol)

{"substituent": "chloro", "molecule": "O=C(CBr)C(O)Cl", "product": "OC(Cl)C(O)(O)CBr", "reaction_enthalpy_kcal_per_mol": -9.0}
{"substituent": "methylthio", "molecule": "CSC(O)C(=O)CBr", "product": "CSC(O)C(O)(O)CBr", "reaction_enthalpy_kcal_per_mol": -7.6}
{"substituent": "2-thienyl", "molecule": "O=C(CBr)C(O)c1cccs1", "product": "OC(c1cccs1)C(O)(O)CBr", "reaction_enthalpy_kcal_per_mol": -8.8}
{"substituent": "aminomethyl", "molecule": "NCC(O)C(=O)CBr", "product": "NCC(O)C(O)(O)CBr", "reaction_enthalpy_kcal_per_mol": -7.9}
{"substituent": "H", "molecule": "O=C(CO)CBr", "product": "OCC(O)(O)CBr", "reaction_enthalpy_kcal_per_mol": -8.8}